Conformers, calculated (gas phase, atoms numbered as in the SMILES, hydrogens last, ±0.1 kcal/mol):

C#CCN(C)/C=C\C(F)(F)F

conformer: shape | relative energy (kcal/mol)
- 1: C2-C3-N4-C5 69°; C3-N4-C6-C7 160°; C6-C7-C8-F9 68° | 0.00
- 2: C2-C3-N4-C5 70°; C3-N4-C6-C7 179°; C6-C7-C8-F9 41° | 0.83
- 3: C2-C3-N4-C5 67°; C3-N4-C6-C7 -16°; C6-C7-C8-F9 61° | 0.85

C#CCN(C)/C=C\C1CC1

- 1: C2-C3-N4-C5 62°; C3-N4-C6-C7 -68°; C6-C7-C8-C9 -165° | 0.00
- 2: C2-C3-N4-C5 -65°; C3-N4-C6-C7 10°; C6-C7-C8-C9 168° | 0.37
- 3: C2-C3-N4-C5 66°; C3-N4-C6-C7 -47°; C6-C7-C8-C9 -120° | 0.74
- 4: C2-C3-N4-C5 65°; C3-N4-C6-C7 162°; C6-C7-C8-C9 147° | 1.17
- 5: C2-C3-N4-C5 65°; C3-N4-C6-C7 163°; C6-C7-C8-C9 -90° | 1.36

C#CCN(C)/C=C\CC#N

- 1: C2-C3-N4-C5 69°; C3-N4-C6-C7 -7°; C6-C7-C8-C9 -84° | 0.00
- 2: C2-C3-N4-C5 68°; C3-N4-C6-C7 152°; C6-C7-C8-C9 86° | 0.84
- 3: C2-C3-N4-C5 -63°; C3-N4-C6-C7 75°; C6-C7-C8-C9 140° | 1.07
- 4: C2-C3-N4-C5 67°; C3-N4-C6-C7 151°; C6-C7-C8-C9 -149° | 1.69

C#CCN(C)/C=C/CC=C

- 1: C2-C3-N4-C5 65°; C3-N4-C6-C7 146°; C6-C7-C8-C9 120°; C7-C8-C9-C10 119° | 0.00
- 2: C2-C3-N4-C5 -65°; C3-N4-C6-C7 -145°; C6-C7-C8-C9 114°; C7-C8-C9-C10 117° | 0.05
- 3: C2-C3-N4-C5 -68°; C3-N4-C6-C7 8°; C6-C7-C8-C9 118°; C7-C8-C9-C10 -8° | 0.18
- 4: C2-C3-N4-C5 -65°; C3-N4-C6-C7 -145°; C6-C7-C8-C9 111°; C7-C8-C9-C10 -10° | 0.19
- 5: C2-C3-N4-C5 68°; C3-N4-C6-C7 -6°; C6-C7-C8-C9 114°; C7-C8-C9-C10 117° | 0.47

C#CCN(C)/C=C\Oc1ccccc1

- 1: C2-C3-N4-C5 70°; C3-N4-C6-C7 -14°; C6-C7-O8-C9 134°; C7-O8-C9-C10 163° | 0.00
- 2: C2-C3-N4-C5 65°; C3-N4-C6-C7 157°; C6-C7-O8-C9 -136°; C7-O8-C9-C10 -162° | 0.83
- 3: C2-C3-N4-C5 60°; C3-N4-C6-C7 27°; C6-C7-O8-C9 -139°; C7-O8-C9-C10 -163° | 1.95
- 4: C2-C3-N4-C5 -169°; C3-N4-C6-C7 158°; C6-C7-O8-C9 -139°; C7-O8-C9-C10 20° | 2.14

C#CCN(C)/C=C\[SiH3]

- 1: C2-C3-N4-C5 66°; C3-N4-C6-C7 155° | 0.00
- 2: C2-C3-N4-C5 68°; C3-N4-C6-C7 -15° | 0.57
- 3: C2-C3-N4-C5 -53°; C3-N4-C6-C7 -7° | 1.40